Computed isomers (gas phase, 298.15 K)

**C6H10ClNO (±0.008 eV)**

isomer	relative enthalpy (eV)
NC/C=C/C(=O)CCCl	0.000
NC/C=C\C(=O)CCCl	0.073

**C10H16O (±0.009 eV)**

isomer	relative enthalpy (eV)
C#C[C@@H]1C[C@H](C(C)(C)C)CO1	0.025
C#C[C@@H]1C[C@@H](C(C)(C)C)CO1	0.000

**C5H4O4 (±0.018 eV)**

isomer	relative enthalpy (eV)
O=C(OO)c1ccco1	2.803
O=C(O)c1cocc1O	0.051
O=C(O)c1ccc(O)o1	0.000
O=CC(=O)C(=O)[C@@H]1CO1	2.413